Reaction enthalpies from bond strengths, calculated (gas phase, 298.15 K, bond dissociation enthalpies in kcal/mol, from a machine-learned potential, ±0.4 kcal/mol)

[O-][N+]#CCl + F → [O-][N+]#CF + Cl
Broken: C-Cl in [O-][N+]#CCl 74.7, F-H in F 136.3
Formed: C-F in [O-][N+]#CF 91.2, Cl-H in Cl 103.0
ΔH = 211.0 - 194.2 = 16.8 kcal/mol